# Bond dissociation enthalpies (computed, gas phase, 298.15 K, ±0.5 kcal/mol)

## CC=Cc1cccc(N)c1

bond	radicals formed	bond dissociation enthalpy (kcal/mol)
C-C	[CH3] + [CH]=Cc1cccc(N)c1	101.3
C-C	[CH]=CC + Nc1c[c]ccc1	116.2
C-N	CC=Cc1c[c]ccc1 + [NH2]	103.8
C-H	[CH2]C=Cc1cccc(N)c1 + [H]	82.7
C-H	C[C]=Cc1cccc(N)c1 + [H]	107.7
C-H	CC=[C]c1cccc(N)c1 + [H]	104.3
C-H	CC=Cc1[c]ccc(N)c1 + [H]	112.9
C-H	CC=Cc1c[c]cc(N)c1 + [H]	112.3
C-H	CC=Cc1cc[c]c(N)c1 + [H]	113.4
N-H	CC=Cc1cccc([NH])c1 + [H]	90.7
C-H	CC=Cc1[c]c(N)ccc1 + [H]	112.6

## CN(C=CS(C)(=O)=O)CCO

bond	radicals formed	bond dissociation enthalpy (kcal/mol)
C-N	[CH3] + CS(=O)(=O)C=C[N]CCO	75.2
C-N	C[N]CCO + [CH]=CS(C)(=O)=O	99.9
C-S	[CH]=CN(C)CCO + C[S](=O)=O	87.0
C-S	CN(C=C[S](=O)=O)CCO + [CH3]	70.9
C-N	C[N]C=CS(C)(=O)=O + [CH2]CO	77.1
C-C	[CH2]N(C)C=CS(C)(=O)=O + [CH2]O	78.7
C-O	[CH2]CN(C)C=CS(C)(=O)=O + [OH]	94.9
C-H	[CH2]N(C=CS(C)(=O)=O)CCO + [H]	91.7
C-H	CN([C]=CS(C)(=O)=O)CCO + [H]	102.8
C-H	CN(C=[C]S(C)(=O)=O)CCO + [H]	111.8
C-H	[CH2]S(=O)(=O)C=CN(C)CCO + [H]	102.9
C-H	CN([CH]CO)C=CS(C)(=O)=O + [H]	92.6
C-H	CN(C=CS(C)(=O)=O)C[CH]O + [H]	95.2
O-H	CN(C=CS(C)(=O)=O)CC[O] + [H]	105.7

## CC(=O)Nc1cccnc1C(C)=O

bond	radicals formed	bond dissociation enthalpy (kcal/mol)
C-C	[CH3] + CC(=O)c1ncccc1N[C]=O	89.3
C-N	C[C]=O + CC(=O)c1ncccc1[NH]	88.9
C-N	CC([NH])=O + CC(=O)c1[c]cccn1	116.2
C-C	CC(=O)Nc1[c]nccc1 + C[C]=O	96.8
C-C	CC(=O)Nc1cccnc1[C]=O + [CH3]	89.9
C-H	[CH2]C(=O)Nc1cccnc1C(C)=O + [H]	97.7
N-H	CC(=O)[N]c1cccnc1C(C)=O + [H]	104.6
C-H	CC(=O)Nc1[c]ccnc1C(C)=O + [H]	112.3
C-H	CC(=O)Nc1c[c]cnc1C(C)=O + [H]	113.0
C-H	CC(=O)Nc1cc[c]nc1C(C)=O + [H]	108.2
C-H	[CH2]C(=O)c1ncccc1NC(C)=O + [H]	95.8

## COCCN(C=O)CCCl

bond	radicals formed	bond dissociation enthalpy (kcal/mol)
C-O	[CH3] + [O]CCN(C=O)CCCl	83.9
C-O	C[O] + [CH2]CN(C=O)CCCl	86.2
C-C	[CH2]OC + [CH2]N(C=O)CCCl	80.6
C-N	[CH2]COC + O=C[N]CCCl	96.0
C-N	COCC[N]CCCl + [CH]=O	94.4
C-N	COCC[N]C=O + [CH2]CCl	94.0
C-C	[CH2]N(C=O)CCOC + [CH2]Cl	81.9
C-Cl	[CH2]CN(C=O)CCOC + [Cl]	85.8
C-H	[CH2]OCCN(C=O)CCCl + [H]	96.4
C-H	CO[CH]CN(C=O)CCCl + [H]	95.1
C-H	COC[CH]N(C=O)CCCl + [H]	93.8
C-H	COCCN([C]=O)CCCl + [H]	94.6
C-H	COCCN([CH]CCl)C=O + [H]	91.8
C-H	COCCN(C=O)C[CH]Cl + [H]	98.8

## COC(=O)c1ccnc(C(F)(F)F)n1

bond	radicals formed	bond dissociation enthalpy (kcal/mol)
C-O	[CH3] + [O]C(=O)c1ccnc(C(F)(F)F)n1	90.0
C-O	C[O] + O=[C]c1ccnc(C(F)(F)F)n1	102.4
C-C	CO[C]=O + FC(F)(F)c1n[c]ccn1	99.2
C-C	COC(=O)c1ccn[c]n1 + F[C](F)F	103.2
C-F	COC(=O)c1ccnc([C](F)F)n1 + [F]	117.3
C-H	[CH2]OC(=O)c1ccnc(C(F)(F)F)n1 + [H]	99.6
C-H	COC(=O)c1[c]cnc(C(F)(F)F)n1 + [H]	116.9
C-H	COC(=O)c1c[c]nc(C(F)(F)F)n1 + [H]	108.4